# Electron affinities of radicals (computed, gas phase, 298.15 K, ±0.02 eV)

radical	anion	electron affinity (eV)
N#C[CH]C(O)CCN	N#C[CH-]C(O)CCN	1.818
N#CCC([O])CCN	N#CCC([O-])CCN	2.808
[N-]=[N+]=CC=CC([NH])=O	[N-]=[N+]=CC=CC([NH-])=O	3.056
[O]C1CCCC1Cl	[O-]C1CCCC1Cl	2.362